Enthalpies of isomers (calculated, isolated molecules, 298.15 K):

C4H10F2OSi (±0.016 eV):

isomer	ΔH relative to the lowest isomer listed (eV)
OCC[SiH2]CC(F)F	0.856
CCCO[SiH2]C(F)F	0.415
CC[SiH2]OCC(F)F	0.000

C6H11NSSi (±0.018 eV):

isomer	ΔH relative to the lowest isomer listed (eV)
CN(C)c1ccc([SiH3])s1	1.911
NC[SiH2]Cc1cccs1	1.427
C[Si](C)(C)c1ccsn1	0.229
C[Si](C)(C)c1cnsc1	0.167
C[Si](C)(C)c1cscn1	0.117
C[Si](C)(C)c1ccns1	0.083
C[Si](C)(C)c1nccs1	0.070
C[Si](C)(C)c1cncs1	0.000

C7H10N4O4S (±0.03 eV):

isomer	ΔH relative to the lowest isomer listed (eV)
NS(=O)(=O)c1ccncc1N[C@H](O)/C=N/O	3.311
COc1cc(S(N)(=O)=O)c(/C=N/O)nc1N	3.116
CC(=O)Nc1nc(N)nc(O)c1S(C)(=O)=O	0.000

C16H26N4O (±0.013 eV):

isomer	ΔH relative to the lowest isomer listed (eV)
O=C(Nc1cc[nH]c1)[C@H]1CC[C@H](CNC2CCCC2)NC1	0.097
O=C(Nc1cc[nH]c1)[C@H]1CC[C@@H](CNC2CCCC2)NC1	0.000

C13H9NO3S (±0.03 eV):

isomer	ΔH relative to the lowest isomer listed (eV)
CSc1cnccc1OC(=O)C#Cc1ccco1	1.098
COC(=O)c1cnccc1C#Cc1ccsc1O	0.000

C11H9FO3 (±0.03 eV):

isomer	ΔH relative to the lowest isomer listed (eV)
C#CCOC(=O)OCc1ccc(F)cc1	1.450
O=C(CC(=O)[C@H]1CO1)c1ccc(F)cc1	1.139
O=CCOC(=O)/C=C/c1ccc(F)cc1	0.324
O=C/C(O)=C/C(=O)Cc1ccc(F)cc1	0.227
O=C[C@H](/C=C\C(=O)O)c1ccc(F)cc1	0.000

C11H12N2O (±0.01 eV):

isomer	ΔH relative to the lowest isomer listed (eV)
NC(=O)/C=C\[C@H]1C[C@H]1c1ccncc1	0.053
NC(=O)/C=C/[C@H]1C[C@H]1c1ccncc1	0.027
NC(=O)/C=C\[C@H]1C[C@@H]1c1ccncc1	0.000

C7H8N2O2 (±0.02 eV):

isomer	ΔH relative to the lowest isomer listed (eV)
C#COc1cc(N)n(CO)c1	1.244
O/N=C\COc1ccccn1	0.000